Reaction enthalpies from bond strengths, calculated (isolated molecules, 298.15 K, bond dissociation enthalpies in kJ/mol, machine-learned potential, ±2 kJ/mol)

C[Si](C)(C)c1ccnc(O)c1 + C → CO + C[Si](C)(C)c1ccncc1; broken O-C in C[Si](C)(C)c1ccnc(O)c1 479.6, C-H in C 438.0; formed O-C in CO 384.1, C-H in C[Si](C)(C)c1ccncc1 446.4; ΔH 917.6 - 830.5 = 87.1 kJ/mol